## Computed reaction enthalpies from bond strengths (isolated molecules, 298.15 K, bond dissociation enthalpies in kJ/mol, machine-learned potential, ±2 kJ/mol)

CCCS(=O)(=O)NC + N -> CNS(=O)(=O)CN + CC; broken C-C in CCCS(=O)(=O)NC 384.7, N-H in N 448.6; formed C-N in CNS(=O)(=O)CN 375.0, C-H in CC 422.8; ΔH 833.3 - 797.8 = 35.5 kJ/mol